Distorted molecules: computed positions (nm) and forces (kJ/mol/nm, ±9); atoms in the order of the SMILES, hydrogens last

## COC(=O)C(=O)/C=C\CO

Energy above the relaxed shape: 14.3 kJ/mol

atom x y z Fx Fy Fz
C1 -0.1860 -0.1723 0.2676 -188 -339 -565
O2 -0.0846 -0.0980 0.1976 -144 -171 77
C3 -0.0990 -0.0969 0.0660 -470 121 -286
O4 -0.1908 -0.1473 0.0044 614 197 372
C5 0.0143 -0.0167 -0.0023 -148 -778 1611
O6 0.1142 0.0110 0.0614 125 72 132
C7 -0.0093 0.0154 -0.1377 -102 622 -1765
C8 0.0614 0.1087 -0.2038 -548 67 -1513
C9 0.1721 0.1910 -0.1483 1019 652 -1022
O10 0.2897 0.1149 -0.1279 -159 -444 725
H11 -0.1620 -0.1652 0.3724 63 0 117
H12 -0.2851 -0.1334 0.2456 58 273 84
H13 -0.1869 -0.2755 0.2316 198 95 224
H14 -0.0897 -0.0334 -0.1896 -159 -226 89
H15 0.0354 0.1255 -0.3123 233 -180 1283
H16 0.2033 0.2679 -0.2227 -448 -434 545
H17 0.1408 0.2414 -0.0581 -122 163 396
H18 0.2701 0.0600 -0.0494 176 308 -503

Bond to hydrogen, length, relaxed length, force on H away from its neighbour:
C1–H11 0.1077 0.1083 128
C1–H12 0.1087 0.1085 28
C1–H13 0.1093 0.1088 -165
C7–H14 0.1074 0.1079 179
C8–H15 0.1128 0.1084 -1314
C9–H16 0.1115 0.1086 -789
C9–H17 0.1080 0.1094 442
O10–H18 0.0978 0.0963 -612

## CC/C=C\CS(C)(=O)=O

Energy above the relaxed shape: 280.6 kJ/mol

atom x y z Fx Fy Fz
C1 -0.1810 -0.0946 0.1744 4402 -4741 2217
C2 -0.1993 0.0234 0.0933 3889 675 737
C3 -0.1564 -0.0095 -0.0415 103 -758 -4344
C4 -0.0561 0.0345 -0.1272 -1780 1784 7298
C5 0.0430 0.1324 -0.0683 3297 -2002 -7294
S6 0.1863 0.0520 -0.0015 1759 6708 335
C7 0.2430 -0.0556 -0.1172 5329 487 -144
O8 0.1333 -0.0179 0.1065 -276 -2097 2953
O9 0.2850 0.1661 0.0159 -2000 -3264 -254
H10 -0.1940 -0.0894 0.2809 -747 705 476
H11 -0.2261 -0.1877 0.1449 -824 -97 -500
H12 -0.0618 -0.1387 0.1825 -2753 1580 -741
H13 -0.2974 0.0485 0.1067 -2383 1388 -279
H14 -0.1250 0.0901 0.1416 -917 563 -462
H15 -0.2204 -0.0880 -0.0898 387 656 440
H16 -0.0474 0.0004 -0.2187 436 -1686 -4127
H17 0.0967 0.1973 -0.1527 -1503 -910 1584
H18 0.0033 0.1895 0.0001 -1646 2886 3646
H19 0.2775 0.0060 -0.2054 -455 -1075 770
H20 0.3390 -0.1104 -0.0645 -2328 1359 -1347
H21 0.1675 -0.1219 -0.1294 -1988 -2160 -964

Bond to hydrogen, length, relaxed length, force on H away from its neighbour:
C1–H10 0.1074 0.1088 596
C1–H11 0.1076 0.1090 567
C1–H12 0.1274 0.1088 -3171
C2–H13 0.1021 0.1093 2593
C2–H14 0.1109 0.1087 -477
C3–H15 0.1122 0.1086 -869
C4–H16 0.0980 0.1083 4477
C5–H17 0.1192 0.1088 -2293
C5–H18 0.0975 0.1090 4916
C7–H19 0.1130 0.1087 -1326
C7–H20 0.1225 0.1088 -3013
C7–H21 0.1012 0.1086 3014

## CP(C)N(Br)C(=O)O

Energy above the relaxed shape: 377.9 kJ/mol

atom x y z Fx Fy Fz
C1 0.0753 -0.1836 -0.0103 -19336 -2798 -2595
P2 -0.0369 -0.0269 -0.0748 2613 -3027 423
C3 0.1129 0.0361 -0.1479 -2994 2716 -3630
N4 -0.0323 0.0700 0.0621 -1277 237 1874
Br5 0.1144 0.0901 0.1712 538 73 172
C6 -0.1502 0.1129 0.1258 2041 3101 355
O7 -0.1487 0.1926 0.2210 -817 -2387 -1547
O8 -0.2522 0.0872 0.0443 -2379 696 1660
H9 0.0862 -0.2540 -0.0747 933 -3772 -4544
H10 0.1431 -0.1574 0.0305 14783 5916 8592
H11 0.0036 -0.2462 0.0711 1719 1741 -1662
H12 0.1279 -0.0230 -0.2382 236 113 -102
H13 0.2006 0.0610 -0.1040 2472 -281 2090
H14 0.0817 0.1432 -0.1821 348 -1513 -79
H15 -0.3291 0.1325 0.0913 1120 -814 -1005

Bond to hydrogen, length, relaxed length, force on H away from its neighbour:
C1–H9 0.0960 0.1091 5918
C1–H10 0.0834 0.1090 18090
C1–H11 0.1252 0.1087 -2935
C3–H12 0.1090 0.1091 56
C3–H13 0.1012 0.1089 2980
C3–H14 0.1167 0.1088 -1459
O8–H15 0.1009 0.0964 -1688

## C#C[C@@H]1CCC[C@H](C(=O)N=[N+]=[N-])C1

Energy above the relaxed shape: 48.4 kJ/mol

atom x y z Fx Fy Fz
C1 -0.1009 0.2149 0.3171 469 -308 -1639
C2 -0.0707 0.1809 0.2024 -973 1157 4550
C3 -0.0409 0.1331 0.0751 -1411 -686 -3115
C4 -0.1757 0.1147 -0.0097 2640 86 -1099
C5 -0.1366 0.0644 -0.1546 -603 648 1611
C6 -0.0634 -0.0649 -0.1491 1161 -1531 786
C7 0.0670 -0.0508 -0.0674 -871 1302 83
C8 0.1448 -0.1758 -0.0587 789 -690 396
O9 0.1044 -0.2864 -0.0814 -313 -405 -220
N10 0.2787 -0.1520 -0.0126 700 276 18
N11 0.3489 -0.2550 0.0012 -1475 285 -90
N12 0.4063 -0.3499 0.0183 481 -75 -29
C13 0.0362 0.0036 0.0728 191 -1332 1755
H14 -0.1246 0.2525 0.4155 128 -267 -592
H15 0.0151 0.2074 0.0217 452 519 -340
H16 -0.2279 0.2073 -0.0155 -295 808 -49
H17 -0.2385 0.0463 0.0400 -664 -1020 533
H18 -0.0802 0.1412 -0.2070 111 77 28
H19 -0.2274 0.0487 -0.2071 -861 25 -663
H20 -0.1220 -0.1457 -0.0986 176 645 -445
H21 -0.0351 -0.1040 -0.2469 -248 110 -103
H22 0.1304 0.0257 -0.1118 177 -3 -321
H23 0.1294 0.0174 0.1312 -358 -149 -390
H24 -0.0249 -0.0713 0.1319 598 528 -664

Bond to hydrogen, length, relaxed length, force on H away from its neighbour:
C1–H14 0.1080 0.1061 -661
C3–H15 0.1073 0.1094 765
C4–H16 0.1065 0.1090 850
C4–H17 0.1053 0.1093 1310
C5–H18 0.1087 0.1094 98
C5–H19 0.1061 0.1090 1062
C6–H20 0.1119 0.1091 -759
C6–H21 0.1091 0.1091 -11
C7–H22 0.1088 0.1094 232
C13–H23 0.1108 0.1089 -525
C13–H24 0.1133 0.1093 -1018

## O=CC/C([SiH3])=N\O

Energy above the relaxed shape: 267.0 kJ/mol

atom x y z Fx Fy Fz
O1 -0.0317 -0.2833 -0.0634 16 49 31
C2 -0.0260 -0.1942 0.0177 -54 -68 13
C3 0.0759 -0.0826 0.0110 -453 542 713
C4 0.0065 0.0515 0.0074 -2425 3610 2441
Si5 -0.0151 0.1477 -0.1521 15 -195 465
N6 -0.0587 0.1245 0.1425 3203 -2716 -9395
O7 -0.0246 0.0300 0.2272 -660 5 3742
H8 -0.0967 -0.1886 0.1019 -17 -7 -18
H9 0.1375 -0.0978 -0.0773 -5 141 -49
H10 0.1380 -0.0877 0.1007 74 -86 77
H11 -0.0891 0.0637 -0.2480 -17 21 -60
H12 0.1189 0.1753 -0.2075 1 29 -50
H13 -0.0872 0.2726 -0.1243 -21 43 -14
H14 -0.0632 0.0855 0.2953 346 -1366 2107

Bond to hydrogen, length, relaxed length, force on H away from its neighbour:
C2–H8 0.1101 0.1101 -3
C3–H9 0.1087 0.1087 17
C3–H10 0.1092 0.1092 109
Si5–H11 0.1474 0.1474 36
Si5–H12 0.1476 0.1476 25
Si5–H13 0.1469 0.1469 44
O7–H14 0.0960 0.0960 566

## CC(=O)C[C@@H](O)[C@@H](O)CC(=O)O

Energy above the relaxed shape: 318.5 kJ/mol

atom x y z Fx Fy Fz
C1 -0.2047 -0.2147 0.1806 2011 -35 1642
C2 -0.1682 -0.0801 0.1455 -2599 6667 -1351
O3 -0.2368 0.0189 0.1891 1852 -2623 -506
C4 -0.0647 -0.0399 0.0356 418 -7041 -376
C5 -0.0563 0.0887 -0.0234 -6288 3296 5523
O6 -0.0129 0.1891 0.0808 -1880 -854 856
C7 0.0289 0.1249 -0.1209 4332 -1274 -6956
O8 0.0173 0.2617 -0.1531 359 3 -365
C9 0.1864 0.0787 -0.0876 -5160 2391 -4662
C10 0.2057 -0.0621 -0.1204 2749 1248 882
O11 0.1527 -0.1411 -0.1890 -2096 -1147 -1474
O12 0.3242 -0.0892 -0.0656 1287 -559 727
H13 -0.2656 -0.2131 0.2687 -325 -146 232
H14 -0.1095 -0.2619 0.1990 288 -687 470
H15 -0.2438 -0.2679 0.1019 -1203 -975 -1809
H16 0.0293 -0.0790 0.0832 -211 436 -791
H17 -0.0877 -0.1184 -0.0603 707 1650 2395
H18 -0.1696 0.1139 -0.0517 2130 -51 351
H19 -0.0925 0.1942 0.1381 788 21 -143
H20 -0.0054 0.0617 -0.2188 1120 1559 1780
H21 0.0233 0.3167 -0.0729 -92 -851 -231
H22 0.2019 0.1094 0.0061 1051 563 3499
H23 0.2312 0.1520 -0.1577 555 -993 271
H24 0.3527 -0.1720 -0.1038 207 -595 36

Bond to hydrogen, length, relaxed length, force on H away from its neighbour:
C1–H13 0.1071 0.1085 373
C1–H14 0.1078 0.1090 635
C1–H15 0.1027 0.1091 2349
C4–H16 0.1124 0.1095 -663
C4–H17 0.1260 0.1091 -2979
C5–H18 0.1195 0.1094 -2114
O6–H19 0.0982 0.0964 -721
C7–H20 0.1215 0.1088 -2562
O8–H21 0.0974 0.0963 -676
C9–H22 0.0998 0.1090 3621
C9–H23 0.1109 0.1090 -604
O12–H24 0.0955 0.0965 563